## Vibrations (computed, gas phase, harmonic)

### C=C(/C=C/c1ccncn1)c1ccc2nc(N(C)C)nnc2n1, C16H15N7

Vibrational wavenumbers, cm⁻¹: 22, 28, 33, 54, 70, 77, 92, 100, 126, 135, 169, 173, 184, 201, 244, 249, 291, 340, 345, 373, 398, 416, 432, 486, 501, 516, 526, 553, 557, 586, 609, 639, 663, 671, 697, 711, 752, 774, 794, 835, 838, 844, 866, 897, 904, 918, 930, 964, 982, 992, 1002, 1005, 1006, 1008, 1020, 1087, 1097, 1112, 1134, 1145, 1162, 1175, 1188, 1197, 1220, 1242, 1277, 1294, 1310, 1344, 1347, 1374, 1388, 1399, 1418, 1428, 1446, 1453, 1454, 1475, 1492, 1505, 1505, 1513, 1521, 1556, 1579, 1587, 1611, 1623, 1639, 1652, 1685, 3018, 3022, 3101, 3111, 3154, 3164, 3166, 3177, 3185, 3191, 3196, 3205, 3212, 3214, 3246
Zero-point energy: 185.3 kcal/mol
Entropy at 298.15 K (vibrations below 60 cm^-1 counted as 60): 617.6 J/(mol K)
Rotational constants (GHz): 0.508, 0.111, 0.093

### C=C(/C=C\c1ccncn1)c1ccc2nc(N(C)C)nnc2n1, C16H15N7

Vibrational wavenumbers, cm⁻¹: 17, 31, 43, 48, 68, 83, 88, 100, 115, 134, 171, 189, 200, 224, 225, 252, 324, 352, 373, 378, 420, 426, 458, 462, 488, 508, 534, 550, 559, 581, 608, 644, 657, 681, 705, 742, 755, 775, 788, 806, 820, 837, 848, 867, 884, 921, 936, 962, 975, 985, 993, 1004, 1005, 1005, 1021, 1087, 1100, 1111, 1134, 1154, 1163, 1175, 1184, 1194, 1210, 1224, 1277, 1283, 1296, 1330, 1343, 1381, 1402, 1409, 1419, 1438, 1446, 1450, 1454, 1474, 1492, 1502, 1504, 1512, 1522, 1558, 1576, 1589, 1610, 1622, 1637, 1651, 1680, 3017, 3020, 3102, 3109, 3152, 3159, 3166, 3178, 3184, 3188, 3189, 3197, 3212, 3213, 3254
Zero-point energy: 185.2 kcal/mol
Entropy at 298.15 K (vibrations below 60 cm^-1 counted as 60): 611.4 J/(mol K)
Rotational constants (GHz): 0.485, 0.176, 0.149

### C=C(/C=N/[C@]12CCCN[C@H]1OCSC2)c1cccnn1, C14H18N4OS

Vibrational wavenumbers, cm⁻¹: 16, 32, 57, 76, 96, 119, 151, 158, 187, 202, 236, 259, 286, 294, 332, 333, 352, 368, 376, 423, 436, 474, 491, 522, 549, 578, 626, 641, 656, 682, 688, 719, 740, 767, 777, 786, 806, 837, 850, 860, 891, 945, 955, 958, 959, 981, 986, 996, 1009, 1018, 1031, 1042, 1066, 1080, 1088, 1108, 1121, 1140, 1154, 1167, 1175, 1214, 1228, 1230, 1244, 1273, 1289, 1306, 1315, 1339, 1360, 1361, 1377, 1392, 1396, 1407, 1420, 1423, 1448, 1463, 1479, 1480, 1482, 1499, 1501, 1514, 1591, 1623, 1654, 1688, 2956, 3004, 3017, 3042, 3049, 3055, 3087, 3095, 3100, 3113, 3114, 3136, 3154, 3190, 3208, 3240, 3258, 3568
Zero-point energy: 196.0 kcal/mol
Entropy at 298.15 K (vibrations below 60 cm^-1 counted as 60): 559.9 J/(mol K)
Rotational constants (GHz): 0.602, 0.173, 0.163

### C=C(/C=N/[C@]12CCCN[C@@H]1OCSC2)c1cccnn1, C14H18N4OS

Vibrational wavenumbers, cm⁻¹: 9, 37, 53, 80, 112, 120, 147, 159, 190, 227, 238, 247, 306, 327, 335, 346, 368, 376, 385, 402, 430, 460, 511, 542, 554, 601, 604, 631, 639, 655, 722, 731, 766, 768, 779, 785, 837, 860, 877, 884, 897, 919, 951, 959, 973, 985, 989, 1009, 1011, 1028, 1032, 1052, 1066, 1106, 1107, 1116, 1138, 1150, 1161, 1173, 1174, 1178, 1214, 1225, 1228, 1278, 1286, 1308, 1337, 1345, 1354, 1361, 1369, 1385, 1389, 1399, 1420, 1427, 1449, 1455, 1477, 1480, 1481, 1489, 1491, 1514, 1590, 1625, 1659, 1694, 2836, 2939, 3006, 3023, 3042, 3054, 3091, 3096, 3105, 3114, 3140, 3141, 3153, 3189, 3206, 3230, 3256, 3520
Zero-point energy: 196.1 kcal/mol
Entropy at 298.15 K (vibrations below 60 cm^-1 counted as 60): 554.5 J/(mol K)
Rotational constants (GHz): 0.511, 0.209, 0.188